Calculated bonds broken and formed (gas phase, 298.15 K, bond dissociation enthalpies in kJ/mol, ±2 kJ/mol):

O=C(CCCF)OO + S → FCS + CCC(=O)OO
Broken: C-C in O=C(CCCF)OO 388, S-H in S 380
Formed: C-S in FCS 317, C-H in CCC(=O)OO 428
ΔH = 768 - 745 = 23 kJ/mol